**Heats of reaction (computed, gas phase, 298.15 K, from a machine-learned potential, ±4 kJ/mol)**

reaction: type, heat of reaction (kJ/mol), ΔG (kJ/mol), log10 K
Cc1ccc(CC(=O)NCCC#N)cc1 + O[N+](=O)[O-] → Cc1ccc(CC(=O)NCCC#N)cc1[N+](=O)[O-] + O: nitration of the aromatic ring with nitric acid, -113.0, -102.2, 17.9
Cc1ccc(CC(=O)NCCC#N)cc1 + O → Cc1ccc(CC(=O)NCCC(N)=O)cc1: addition of water to the C≡N bond, -77.1, -26.1, 4.6
Cc1ccc(CC(=O)NCCC#N)cc1 + C → C#N + CCCNC(=O)Cc1ccc(C)cc1: exchange of groups with methane, 45.8, 42.6, -7.5
Cc1ccc(CC(=O)NCCC#N)cc1 + ClCl → Cc1ccc(CC(=O)NC(Cl)CC#N)cc1 + Cl: chlorination of a saturated carbon, -116.2, -113.3, 19.9
Cc1ccc(CC(=O)NCCC#N)cc1 + O[N+](=O)[O-] → Cc1ccc(CC(=O)NCCC#N)c([N+](=O)[O-])c1 + O: nitration of the aromatic ring with nitric acid, -119.5, -110.9, 19.4
Cc1ccc(CC(=O)NCCC#N)cc1 + ClCl → Cc1ccc(CC(=O)NCCC#N)c(Cl)c1 + Cl: chlorination of the aromatic ring, -121.2, -118.0, 20.7
Cc1ccc(CC(=O)NCCC#N)cc1 + C → CC#N + CCNC(=O)Cc1ccc(C)cc1: exchange of groups with methane, 13.5, 5.1, -0.9
Cc1ccc(CC(=O)NCCC#N)cc1 + ClCl → N#CCCNC(=O)Cc1ccc(CCl)cc1 + Cl: chlorination of a saturated carbon, -112.9, -107.4, 18.8
COCNS(C)(=O)=O + ClCl → COCNS(=O)(=O)CCl + Cl: chlorination of a saturated carbon, -101.4, -97.3, 17.0
COCNS(C)(=O)=O + ClCl → COC(Cl)NS(C)(=O)=O + Cl: chlorination of a saturated carbon, -130.1, -127.0, 22.2